**Enthalpies of isomers of C3H7BrN2O2 (computed, isolated molecules, 298.15 K, ±1.5 kJ/mol)**

isomer: ΔH relative to the lowest isomer listed (kJ/mol)
NC(=O)[C@@](N)(O)CBr: 0.0
O=C(NCO)NCBr: 21.0
NCOC(=O)NCBr: 24.0
NCNC(=O)OCBr: 38.9
N[C@@H](Br)CC[N+](=O)[O-]: 313.1
N[C@@H](CBr)C[N+](=O)[O-]: 332.1
NC[C@@H](Br)C[N+](=O)[O-]: 336.0
NC[C@@H](CBr)[N+](=O)[O-]: 338.0